# Conformers, computed (gas phase, atoms numbered as in the SMILES, hydrogens last, machine-learned potential, ±0.1 kcal/mol)

## C[Si](C)(C)/C=C\[C@H](O)Cl

| conformer | shape | energy above the lowest (kcal/mol) |
| --- | --- | --- |
| 1 | C1-Si2-C5-C6 64°; C5-C6-C7-O8 -132°; C6-C7-O8-H22 -178° | 0.00 |
| 2 | C1-Si2-C5-C6 -179°; C5-C6-C7-O8 -123°; C6-C7-O8-H22 -50° | 0.23 |
| 3 | C1-Si2-C5-C6 -54°; C5-C6-C7-O8 -19°; C6-C7-O8-H22 -55° | 0.63 |
| 4 | C1-Si2-C5-C6 -75°; C5-C6-C7-O8 21°; C6-C7-O8-H22 52° | 4.05 |

## Cc1ccc([C@H](O)/C=C\C(F)F)cc1

| conformer | shape | energy above the lowest (kcal/mol) |
| --- | --- | --- |
| 1 | C4-C5-C6-O7 -120°; C5-C6-O7-H21 40°; C5-C6-C8-C9 110°; C8-C9-C10-F11 -86° | 0.00 |
| 2 | C4-C5-C6-O7 -97°; C5-C6-O7-H21 -42°; C5-C6-C8-C9 117°; C8-C9-C10-F11 175° | 0.09 |
| 3 | C4-C5-C6-O7 -155°; C5-C6-O7-H21 178°; C5-C6-C8-C9 114°; C8-C9-C10-F11 -168° | 1.06 |
| 4 | C4-C5-C6-O7 24°; C5-C6-O7-H21 178°; C5-C6-C8-C9 -121°; C8-C9-C10-F11 -57° | 1.35 |

## Cc1ccc([C@H](O)/C=C\CO)cc1

| conformer | shape | energy above the lowest (kcal/mol) |
| --- | --- | --- |
| 1 | C4-C5-C6-O7 -33°; C5-C6-O7-H20 -65°; C5-C6-C8-C9 71°; C8-C9-C10-O11 -1°; C9-C10-O11-H25 -66°; hydrogen bond O7-H···O11 1.92 Å | 0.00 |
| 2 | C4-C5-C6-O7 -109°; C5-C6-O7-H20 50°; C5-C6-C8-C9 111°; C8-C9-C10-O11 -55°; C9-C10-O11-H25 71°; hydrogen bond O11-H···O7 1.92 Å | 0.33 |
| 3 | C4-C5-C6-O7 -153°; C5-C6-O7-H20 178°; C5-C6-C8-C9 -159°; C8-C9-C10-O11 -67°; C9-C10-O11-H25 -64°; hydrogen bond O7-H···O11 2.02 Å | 0.82 |
| 4 | C4-C5-C6-O7 -110°; C5-C6-O7-H20 44°; C5-C6-C8-C9 107°; C8-C9-C10-O11 77°; C9-C10-O11-H25 -67°; hydrogen bond O11-H···O7 2.05 Å | 0.95 |
| 5 | C4-C5-C6-O7 58°; C5-C6-O7-H20 50°; C5-C6-C8-C9 152°; C8-C9-C10-O11 -84°; C9-C10-O11-H25 66°; hydrogen bond O11-H···O7 2.06 Å | 1.05 |

## Cc1ccc(/C=C\[C@H](O)Br)cc1

| conformer | shape | energy above the lowest (kcal/mol) |
| --- | --- | --- |
| 1 | C4-C5-C6-C7 -39°; C6-C7-C8-O9 -138°; C7-C8-O9-H21 179° | 0.00 |
| 2 | C4-C5-C6-C7 -36°; C6-C7-C8-O9 -135°; C7-C8-O9-H21 -50° | 0.58 |
| 3 | C4-C5-C6-C7 50°; C6-C7-C8-O9 24°; C7-C8-O9-H21 -44° | 1.10 |
| 4 | C4-C5-C6-C7 -133°; C6-C7-C8-O9 24°; C7-C8-O9-H21 -43° | 1.11 |
| 5 | C4-C5-C6-C7 -134°; C6-C7-C8-O9 24°; C7-C8-O9-H21 -44° | 1.12 |

## Cc1ccc(/C=C/[C@H](O)C(F)(F)F)cc1

| conformer | shape | energy above the lowest (kcal/mol) |
| --- | --- | --- |
| 1 | C4-C5-C6-C7 -15°; C6-C7-C8-O9 -11°; C7-C8-O9-H24 -56°; C7-C8-C10-F11 -54° | 0.00 |
| 2 | C4-C5-C6-C7 9°; C6-C7-C8-O9 -129°; C7-C8-O9-H24 -179°; C7-C8-C10-F11 -67° | 0.13 |
| 3 | C4-C5-C6-C7 0°; C6-C7-C8-O9 -114°; C7-C8-O9-H24 -52°; C7-C8-C10-F11 -57° | 0.65 |
| 4 | C4-C5-C6-C7 -169°; C6-C7-C8-O9 11°; C7-C8-O9-H24 60°; C7-C8-C10-F11 64° | 1.56 |
| 5 | C4-C5-C6-C7 -10°; C6-C7-C8-O9 132°; C7-C8-O9-H24 171°; C7-C8-C10-F11 56° | 2.24 |

## Cc1ccc(/C=C\[C@H](O)C(F)(F)F)cc1

| conformer | shape | energy above the lowest (kcal/mol) |
| --- | --- | --- |
| 1 | C4-C5-C6-C7 34°; C6-C7-C8-O9 -90°; C7-C8-O9-H24 -44°; C7-C8-C10-F11 63° | 0.00 |
| 2 | C4-C5-C6-C7 -143°; C6-C7-C8-O9 -100°; C7-C8-O9-H24 -177°; C7-C8-C10-F11 -65° | 0.36 |
| 3 | C4-C5-C6-C7 -143°; C6-C7-C8-O9 -100°; C7-C8-O9-H24 -178°; C7-C8-C10-F11 176° | 0.36 |
| 4 | C4-C5-C6-C7 -44°; C6-C7-C8-O9 -122°; C7-C8-O9-H24 -54°; C7-C8-C10-F11 -57° | 0.88 |
| 5 | C4-C5-C6-C7 -121°; C6-C7-C8-O9 17°; C7-C8-O9-H24 -44°; C7-C8-C10-F11 -172° | 2.12 |